# Conformers of COc1ccc(-c2ccnc(C=O)n2)cc1 (calculated, gas phase, atoms numbered as in the SMILES, hydrogens last, ±0.004 eV)

| conformer | shape | relative energy (eV) |
| --- | --- | --- |
| 1 | C1-O2-C3-C4 -178°; C5-C6-C7-C8 -12°; N10-C11-C12-O13 -179° | 0.000 |
| 2 | C1-O2-C3-C4 179°; C5-C6-C7-C8 167°; N10-C11-C12-O13 -178° | 0.010 |
| 3 | C1-O2-C3-C4 -180°; C5-C6-C7-C8 17°; N10-C11-C12-O13 0° | 0.026 |